**Calculated effects of one substituent (gas phase, 298.15 K, from a machine-learned potential, ±0.03 eV)**

Bond dissociation enthalpy

substituent	molecule	product	bond dissociation enthalpy (eV)
cyclopropyl	BrCNc1cccc(C2CC2)c1	BrCNc1c[c]cc(C2CC2)c1 + [H]	4.868
dimethylamino	CN(C)c1cccc(NCBr)c1	CN(C)c1c[c]cc(NCBr)c1 + [H]	4.873
tert-butyl	CC(C)(C)c1cccc(NCBr)c1	CC(C)(C)c1c[c]cc(NCBr)c1 + [H]	4.877
methylthio	CSc1cccc(NCBr)c1	CSc1c[c]cc(NCBr)c1 + [H]	4.879
isopropyl	CC(C)c1cccc(NCBr)c1	CC(C)c1c[c]cc(NCBr)c1 + [H]	4.883
ethyl	CCc1cccc(NCBr)c1	CCc1c[c]cc(NCBr)c1 + [H]	4.884
methyl	Cc1cccc(NCBr)c1	Cc1c[c]cc(NCBr)c1 + [H]	4.885
aminomethyl	NCc1cccc(NCBr)c1	NCc1c[c]cc(NCBr)c1 + [H]	4.885
H	BrCNc1ccccc1	BrCNc1c[c]ccc1 + [H]	4.888
phenyl	BrCNc1cccc(-c2ccccc2)c1	BrCNc1c[c]cc(-c2ccccc2)c1 + [H]	4.889
bromo	BrCNc1cccc(Br)c1	BrCNc1c[c]cc(Br)c1 + [H]	4.893
acetyl	CC(=O)c1cccc(NCBr)c1	CC(=O)c1c[c]cc(NCBr)c1 + [H]	4.897
chloro	Clc1cccc(NCBr)c1	Clc1c[c]cc(NCBr)c1 + [H]	4.899
carbamoyl	NC(=O)c1cccc(NCBr)c1	NC(=O)c1c[c]cc(NCBr)c1 + [H]	4.899
methoxycarbonyl	COC(=O)c1cccc(NCBr)c1	COC(=O)c1c[c]cc(NCBr)c1 + [H]	4.900
formyl	O=Cc1cccc(NCBr)c1	O=Cc1c[c]cc(NCBr)c1 + [H]	4.904
acetoxy	CC(=O)Oc1cccc(NCBr)c1	CC(=O)Oc1c[c]cc(NCBr)c1 + [H]	4.906
fluoro	Fc1cccc(NCBr)c1	Fc1c[c]cc(NCBr)c1 + [H]	4.906
methylsulfonyl	CS(=O)(=O)c1cccc(NCBr)c1	CS(=O)(=O)c1c[c]cc(NCBr)c1 + [H]	4.910
trifluoromethyl	FC(F)(F)c1cccc(NCBr)c1	FC(F)(F)c1c[c]cc(NCBr)c1 + [H]	4.915

substituent	molecule	product	bond dissociation enthalpy (eV)
dimethylphosphino	COCC(N)C(=O)NCP(C)C	COCC(N)C(=O)[N]CP(C)C + [H]	4.604
H	CNC(=O)C(N)COC	C[N]C(=O)C(N)COC + [H]	4.757
4-fluorophenyl	COCC(N)C(=O)NCc1ccc(F)cc1	COCC(N)C(=O)[N]Cc1ccc(F)cc1 + [H]	4.807
hydroxymethyl	COCC(N)C(=O)NCCO	COCC(N)C(=O)[N]CCO + [H]	4.836
4-chlorophenyl	COCC(N)C(=O)NCc1ccc(Cl)cc1	COCC(N)C(=O)[N]Cc1ccc(Cl)cc1 + [H]	4.851
dimethylamino	COCC(N)C(=O)NCN(C)C	COCC(N)C(=O)[N]CN(C)C + [H]	4.852
carboxy	COCC(N)C(=O)NCC(=O)O	COCC(N)C(=O)[N]CC(=O)O + [H]	4.872

Deprotonation enthalpy

substituent	molecule	product	deprotonation enthalpy (eV)
carboxy	CC(C)(C)C(N)C(=O)NCC(=O)O	CC(C)(C)C(N)C(=O)[N-]CC(=O)O	14.536
cyano	CC(C)(C)C(N)C(=O)NCC#N	CC(C)(C)C(N)C(=O)[N-]CC#N	14.754
nitro	CC(C)(C)C(N)C(=O)NC[N+](=O)[O-]	CC(C)(C)C(N)C(=O)[N-]C[N+](=O)[O-]	14.755
chloro	CC(C)(C)C(N)C(=O)NCCl	CC(C)(C)C(N)C(=O)[N-]CCl	14.932
formyl	CC(C)(C)C(N)C(=O)NCC=O	CC(C)(C)C(N)C(=O)[N-]CC=O	15.022
acetamido	CC(=O)NCNC(=O)C(N)C(C)(C)C	CC(=O)NC[N-]C(=O)C(N)C(C)(C)C	15.032
hydroxymethyl	CC(C)(C)C(N)C(=O)NCCO	CC(C)(C)C(N)C(=O)[N-]CCO	15.037
hydroxy	CC(C)(C)C(N)C(=O)NCO	CC(C)(C)C(N)C(=O)[N-]CO	15.111
4-fluorophenyl	CC(C)(C)C(N)C(=O)NCc1ccc(F)cc1	CC(C)(C)C(N)C(=O)[N-]Cc1ccc(F)cc1	15.123
acetoxy	CC(=O)OCNC(=O)C(N)C(C)(C)C	CC(=O)OC[N-]C(=O)C(N)C(C)(C)C	15.139
methoxycarbonyl	COC(=O)CNC(=O)C(N)C(C)(C)C	COC(=O)C[N-]C(=O)C(N)C(C)(C)C	15.170
phenyl	CC(C)(C)C(N)C(=O)NCc1ccccc1	CC(C)(C)C(N)C(=O)[N-]Cc1ccccc1	15.223
isopropenyl	C=C(C)CNC(=O)C(N)C(C)(C)C	C=C(C)C[N-]C(=O)C(N)C(C)(C)C	15.260
aminomethyl	CC(C)(C)C(N)C(=O)NCCN	CC(C)(C)C(N)C(=O)[N-]CCN	15.262
dimethylamino	CN(C)CNC(=O)C(N)C(C)(C)C	CN(C)C[N-]C(=O)C(N)C(C)(C)C	15.289
benzyl	CC(C)(C)C(N)C(=O)NCCc1ccccc1	CC(C)(C)C(N)C(=O)[N-]CCc1ccccc1	15.290
tert-butyl	CC(C)(C)CNC(=O)C(N)C(C)(C)C	CC(C)(C)C[N-]C(=O)C(N)C(C)(C)C	15.308
cyclopropyl	CC(C)(C)C(N)C(=O)NCC1CC1	CC(C)(C)C(N)C(=O)[N-]CC1CC1	15.334
isopropyl	CC(C)CNC(=O)C(N)C(C)(C)C	CC(C)C[N-]C(=O)C(N)C(C)(C)C	15.377
H	CNC(=O)C(N)C(C)(C)C	C[N-]C(=O)C(N)C(C)(C)C	15.428